Computed electron affinities of radicals (gas phase, 298.15 K, ±2 kJ/mol):

radical	anion	electron affinity (kJ/mol)
O=C([N]C(Br)C(F)(F)F)c1ccccc1	O=C([N-]C(Br)C(F)(F)F)c1ccccc1	381.3
O=C([N]C(Br)[N+](=O)[O-])c1ccccc1	O=C([N-]C(Br)[N+](=O)[O-])c1ccccc1	407.9